Conformers, calculated (gas phase, atoms numbered as in the SMILES, hydrogens last, machine-learned potential, ±0.004 eV):

C=CC[C@](O)(CCO)OC

conformer	shape	relative energy (eV)
1	C1-C2-C3-C4 -122°; C2-C3-C4-O5 -172°; C3-C4-O5-H16 -161°; C3-C4-C6-C7 -175°; C4-C6-C7-O8 -63°; hydrogen bond O5-H···O8 1.90 Å	0.000
2	C1-C2-C3-C4 122°; C2-C3-C4-O5 64°; C3-C4-O5-H16 -163°; C3-C4-C6-C7 -178°; C4-C6-C7-O8 -63°; hydrogen bond O5-H···O8 1.92 Å	0.030
3	C1-C2-C3-C4 14°; C2-C3-C4-O5 -174°; C3-C4-O5-H16 -162°; C3-C4-C6-C7 -175°; C4-C6-C7-O8 -63°; hydrogen bond O5-H···O8 1.91 Å	0.067
4	C1-C2-C3-C4 -107°; C2-C3-C4-O5 72°; C3-C4-O5-H16 -162°; C3-C4-C6-C7 -172°; C4-C6-C7-O8 -64°; hydrogen bond O5-H···O8 1.91 Å	0.078
5	C1-C2-C3-C4 12°; C2-C3-C4-O5 -173°; C3-C4-O5-H16 -174°; C3-C4-C6-C7 -177°; C4-C6-C7-O8 74°; hydrogen bond O8-H···O9 1.96 Å	0.128

C=CC[C@](O)(OC)C(N)=O

conformer	shape	relative energy (eV)
1	C1-C2-C3-C4 -120°; C2-C3-C4-O5 -63°; C3-C4-O5-H16 120°; C3-C4-O6-C7 173°; C3-C4-C8-N9 68°; hydrogen bond O5-H···O10 1.95 Å	0.000
2	C1-C2-C3-C4 126°; C2-C3-C4-O5 56°; C3-C4-O5-H16 114°; C3-C4-O6-C7 172°; C3-C4-C8-N9 72°; hydrogen bond O5-H···O10 1.97 Å	0.044
3	C1-C2-C3-C4 -123°; C2-C3-C4-O5 56°; C3-C4-O5-H16 115°; C3-C4-O6-C7 172°; C3-C4-C8-N9 72°; hydrogen bond O5-H···O10 1.97 Å	0.053
4	C1-C2-C3-C4 -100°; C2-C3-C4-O5 180°; C3-C4-O5-H16 113°; C3-C4-O6-C7 171°; C3-C4-C8-N9 77°; hydrogen bond O5-H···O10 1.97 Å	0.056
5	C1-C2-C3-C4 114°; C2-C3-C4-O5 -69°; C3-C4-O5-H16 118°; C3-C4-O6-C7 66°; C3-C4-C8-N9 72°; hydrogen bond O5-H···O10 1.98 Å	0.095